## Computed conformers of C[Si](C)(C)c1cn(Cc2ccc(O)cc2)c(N)c1NO (gas phase, atoms numbered as in the SMILES, hydrogens last, from a machine-learned potential, ±0.4 kJ/mol)

conformer: shape, energy above the lowest (kJ/mol)
- 1: C1-Si2-C5-C6 -116°; C6-N7-C8-C9 -105°; N7-C8-C9-C10 -151°; C11-C12-O13-H35 179°; N7-C16-N17-H38 -44°, 0.00
- 2: C1-Si2-C5-C6 -117°; C6-N7-C8-C9 -107°; N7-C8-C9-C10 -149°; C11-C12-O13-H35 -180°; N7-C16-N17-H38 -45°, 0.03
- 3: C1-Si2-C5-C6 -113°; C6-N7-C8-C9 107°; N7-C8-C9-C10 -31°; C11-C12-O13-H35 180°; N7-C16-N17-H38 61°, 1.72